Calculated positions (nm) and forces (kJ/mol/nm, ±9), a distorted molecule. Atoms in the order of the SMILES, hydrogens last

c1ccc([C@H]2CCO2)cc1:

Energy above the relaxed shape: 948.5 kJ/mol

atom,x (nm),y (nm),z (nm),Fx (kJ/mol/nm),Fy (kJ/mol/nm),Fz (kJ/mol/nm)
C1,0.1825,0.0376,0.2383,-7580,-1613,-7253
C2,0.1440,0.1464,0.1596,-2381,-7421,-3030
C3,0.0674,0.1151,0.0307,-888,-5940,4699
C4,-0.0005,-0.0318,0.0105,7439,4357,336
C5,-0.0443,-0.0438,-0.1420,-2011,-2726,7996
C6,-0.2102,-0.0382,-0.0955,1739,-4239,-6575
C7,-0.1908,0.0463,-0.2472,807,7589,14303
O8,-0.0516,0.0703,-0.2144,79,-851,-2609
C9,0.0869,-0.1411,0.1024,-7510,2432,-9513
C10,0.1392,-0.1072,0.2084,6184,1952,5947
H11,0.2475,0.0261,0.3013,6613,505,7168
H12,0.1606,0.2373,0.1884,1398,5015,1132
H13,0.0284,0.1844,-0.0315,-706,2380,-1724
H14,-0.0073,-0.1475,-0.1602,-307,947,-1693
H15,-0.2234,0.0136,-0.0067,-454,1213,1044
H16,-0.2543,-0.1492,-0.0991,543,2639,126
H17,-0.2283,0.0189,-0.3248,-3096,-3843,-9066
H18,-0.2423,0.1530,-0.2135,943,-2269,-1543
H19,0.0798,-0.2293,0.0504,35,-2462,-187
H20,0.2004,-0.2014,0.2447,-847,2332,441